## Calculated enthalpies of homolysis (gas phase, 298.15 K, some bonds left out, ±2 kJ/mol)

### CS(=O)C1NC(=O)C1c1ccco1

bond: radicals formed | enthalpy of homolysis (kJ/mol)
C-S: [CH3] (methyl radical) + O=[S]C1NC(=O)C1c1ccco1 | 237.3
C-S: C[S]=O + O=C1N[CH]C1c1ccco1 | 224.6
C-C: CS(=O)C1[CH]C(=O)N1 + [c]1ccco1 | 472.1
C-H: [CH2]S(=O)C1NC(=O)C1c1ccco1 + [H] (hydrogen atom) | 426.4
C-H: CS(=O)[C]1NC(=O)C1c1ccco1 + [H] (hydrogen atom) | 405.2
N-H: CS(=O)C1[N]C(=O)C1c1ccco1 + [H] (hydrogen atom) | 450.8
C-H: CS(=O)C1NC(=O)[C]1c1ccco1 + [H] (hydrogen atom) | 351.0
C-H: CS(=O)C1NC(=O)C1c1[c]cco1 + [H] (hydrogen atom) | 505.9
C-H: CS(=O)C1NC(=O)C1c1c[c]co1 + [H] (hydrogen atom) | 503.8
C-H: CS(=O)C1NC(=O)C1c1cc[c]o1 + [H] (hydrogen atom) | 503.4

### CSC1C(=O)NC1CF

C-S: [CH3] (methyl radical) + O=C1NC(CF)C1[S] | 312.5
C-S: C[S] + O=C1[CH]C(CF)N1 | 310.5
C-C: CSC1[CH]NC1=O + [CH2]F | 380.4
C-F: [CH2]C1NC(=O)C1SC + [F] (fluorine atom) | 465.0
C-H: [CH2]SC1C(=O)NC1CF + [H] (hydrogen atom) | 397.1
C-H: CS[C]1C(=O)NC1CF + [H] (hydrogen atom) | 373.8
C-H: CSC1[C](CF)NC1=O + [H] (hydrogen atom) | 407.3
C-H: CSC1C(=O)NC1[CH]F + [H] (hydrogen atom) | 419.6

### CSC1C(=O)NC1CO

C-S: [CH3] (methyl radical) + O=C1NC(CO)C1[S] | 308.9
C-S: C[S] + O=C1[CH]C(CO)N1 | 308.8
C-C: CSC1[CH]NC1=O + [CH2]O | 364.3
C-O: [CH2]C1NC(=O)C1SC + [OH] (hydroxyl radical) | 392.7
C-H: [CH2]SC1C(=O)NC1CO + [H] (hydrogen atom) | 395.4
C-H: CS[C]1C(=O)NC1CO + [H] (hydrogen atom) | 371.7
C-H: CSC1[C](CO)NC1=O + [H] (hydrogen atom) | 406.9
C-H: CSC1C(=O)NC1[CH]O + [H] (hydrogen atom) | 391.9
O-H: CSC1C(=O)NC1C[O] + [H] (hydrogen atom) | 446.8

### CSC1NC(=O)C1OC(F)(F)F

C-S: [CH3] (methyl radical) + O=C1NC([S])C1OC(F)(F)F | 315.4
C-S: C[S] + O=C1N[CH]C1OC(F)(F)F | 303.4
C-O: CSC1[CH]C(=O)N1 + [O]C(F)(F)F | 394.6
C-F: CSC1NC(=O)C1O[C](F)F + [F] (fluorine atom) | 535.5
C-H: [CH2]SC1NC(=O)C1OC(F)(F)F + [H] (hydrogen atom) | 395.0
C-H: CS[C]1NC(=O)C1OC(F)(F)F + [H] (hydrogen atom) | 393.3
N-H: CSC1[N]C(=O)C1OC(F)(F)F + [H] (hydrogen atom) | 453.0
C-H: CSC1NC(=O)[C]1OC(F)(F)F + [H] (hydrogen atom) | 409.6

### CSC1NC(=O)C1c1ccncc1

C-S: [CH3] (methyl radical) + O=C1NC([S])C1c1ccncc1 | 314.1
C-S: C[S] + O=C1N[CH]C1c1ccncc1 | 305.9
C-C: CSC1[CH]C(=O)N1 + [c]1ccncc1 | 429.7
C-H: [CH2]SC1NC(=O)C1c1ccncc1 + [H] (hydrogen atom) | 395.2
C-H: CS[C]1NC(=O)C1c1ccncc1 + [H] (hydrogen atom) | 391.7
N-H: CSC1[N]C(=O)C1c1ccncc1 + [H] (hydrogen atom) | 454.2
C-H: CSC1NC(=O)[C]1c1ccncc1 + [H] (hydrogen atom) | 360.9
C-H: CSC1NC(=O)C1c1[c]cncc1 + [H] (hydrogen atom) | 473.9
C-H: CSC1NC(=O)C1c1c[c]ncc1 + [H] (hydrogen atom) | 449.2

### C[Si](C)(C)C1CC(=O)N1

C-Si: [CH3] (methyl radical) + C[Si](C)C1CC(=O)N1 | 388.4
C-Si: C[Si](C)C + O=C1C[CH]N1 | 361.1
C-H: [CH2][Si](C)(C)C1CC(=O)N1 + [H] (hydrogen atom) | 422.8
C-H: C[Si](C)(C)[C]1CC(=O)N1 + [H] (hydrogen atom) | 376.8
C-H: C[Si](C)(C)C1[CH]C(=O)N1 + [H] (hydrogen atom) | 413.1
N-H: C[Si](C)(C)C1CC(=O)[N]1 + [H] (hydrogen atom) | 426.9

### C[Si](C)(C)C1NC(=O)C1Cc1ccccc1

C-Si: [CH3] (methyl radical) + C[Si](C)C1NC(=O)C1Cc1ccccc1 | 392.6
C-Si: C[Si](C)C + O=C1N[CH]C1Cc1ccccc1 | 368.7
C-C: C[Si](C)(C)C1[CH]C(=O)N1 + [CH2]c1ccccc1 (benzyl radical) | 329.6
C-C: [CH2]C1C(=O)NC1[Si](C)(C)C + [c]1ccccc1 (phenyl radical) | 435.9
C-H: [CH2][Si](C)(C)C1NC(=O)C1Cc1ccccc1 + [H] (hydrogen atom) | 424.2
C-H: C[Si](C)(C)[C]1NC(=O)C1Cc1ccccc1 + [H] (hydrogen atom) | 380.7
N-H: C[Si](C)(C)C1[N]C(=O)C1Cc1ccccc1 + [H] (hydrogen atom) | 429.6
C-H: C[Si](C)(C)C1NC(=O)[C]1Cc1ccccc1 + [H] (hydrogen atom) | 403.3
C-H: C[Si](C)(C)C1NC(=O)C1[CH]c1ccccc1 + [H] (hydrogen atom) | 374.4
C-H: C[Si](C)(C)C1NC(=O)C1Cc1[c]cccc1 + [H] (hydrogen atom) | 470.9
C-H: C[Si](C)(C)C1NC(=O)C1Cc1c[c]ccc1 + [H] (hydrogen atom) | 471.1
C-H: C[Si](C)(C)C1NC(=O)C1Cc1cc[c]cc1 + [H] (hydrogen atom) | 472.9

### Cc1ccc(C2CC(=O)N2)cc1

C-C: [CH3] (methyl radical) + O=C1CC(c2cc[c]cc2)N1 | 433.7
C-C: Cc1cc[c]cc1 + O=C1C[CH]N1 | 430.4
C-H: [CH2]c1ccc(C2CC(=O)N2)cc1 + [H] (hydrogen atom) | 374.2
C-H: Cc1[c]cc(C2CC(=O)N2)cc1 + [H] (hydrogen atom) | 471.1
C-H: Cc1c[c]c(C2CC(=O)N2)cc1 + [H] (hydrogen atom) | 471.5
C-H: Cc1ccc([C]2CC(=O)N2)cc1 + [H] (hydrogen atom) | 360.4
C-H: Cc1ccc(C2[CH]C(=O)N2)cc1 + [H] (hydrogen atom) | 422.8
N-H: Cc1ccc(C2CC(=O)[N]2)cc1 + [H] (hydrogen atom) | 457.5